**Enthalpies of homolysis, calculated (gas phase, 298.15 K, ±0.4 kcal/mol)**

C#CCC#N:

| bond | radicals formed | enthalpy of homolysis (kcal/mol) |
| --- | --- | --- |
| C-H | [C]#CCC#N + [H] | 134.2 |
| C-C | [C]#C + [CH2]C#N | 113.8 |
| C-C | C#C[CH2] + [C]#N | 105.1 |
| C-H | C#C[CH]C#N + [H] | 84.1 |

C#CCC(C)=O:

| bond | radicals formed | enthalpy of homolysis (kcal/mol) |
| --- | --- | --- |
| C-H | [C]#CCC(C)=O + [H] | 133.6 |
| C-C | [C]#C + [CH2]C(C)=O | 118.2 |
| C-H | C#CCC([CH2])=O + [H] | 95.9 |
| C-C | C#CC[C]=O + [CH3] | 85.8 |
| C-H | C#C[CH]C(C)=O + [H] | 83.9 |
| C-C | C#C[CH2] + C[C]=O | 71.3 |

C#CCCl:

| bond | radicals formed | enthalpy of homolysis (kcal/mol) |
| --- | --- | --- |
| C-H | [C]#CCCl + [H] | 133.9 |
| C-C | [C]#C + [CH2]Cl | 119.9 |
| C-H | C#C[CH]Cl + [H] | 87.2 |
| C-Cl | C#C[CH2] + [Cl] | 69.6 |

C#CCO:

| bond | radicals formed | enthalpy of homolysis (kcal/mol) |
| --- | --- | --- |
| C-H | [C]#CCO + [H] | 133.3 |
| C-C | [C]#C + [CH2]O | 119.4 |
| O-H | C#CC[O] + [H] | 106.3 |
| C-H | C#C[CH]O + [H] | 83.6 |
| C-O | C#C[CH2] + [OH] | 80.6 |

C#CCOC:

| bond | radicals formed | enthalpy of homolysis (kcal/mol) |
| --- | --- | --- |
| C-H | [C]#CCOC + [H] | 132.9 |
| C-C | [C]#C + [CH2]OC | 119.2 |
| C-H | C#CCO[CH2] + [H] | 97.0 |
| C-O | C#CC[O] + [CH3] | 84.8 |
| C-H | C#C[CH]OC + [H] | 83.9 |
| C-O | C#C[CH2] + C[O] | 72.0 |

C#CF:

| bond | radicals formed | enthalpy of homolysis (kcal/mol) |
| --- | --- | --- |
| C-H | [C]#CF + [H] | 133.0 |
| C-F | [C]#C + [F] | 129.6 |